# Bond lengths and angles, computed (gas phase, atoms numbered as in the SMILES, hydrogens last)

## Cc1ccc2nnccc2c1O[C@@]1(Br)[C@H](CCO)S[C@@H]1CN

bond: length (Å)
- C1-C2: 1.501
- C2:C3: 1.422
- C3:C4: 1.366
- C4:C5: 1.415
- C5:N6: 1.365
- N6:N7: 1.299
- N7:C8: 1.360
- C8:C9: 1.370
- C9:C10: 1.404
- C10:C11: 1.420
- C11-O12: 1.384
- O12-C13: 1.402
- C13-Br14: 1.986
- C13-C15: 1.536
- C15-C16: 1.508
- C16-C17: 1.520
- C17-O18: 1.421
- C15-S19: 1.839
- S19-C20: 1.840
- C20-C21: 1.521
- C21-N22: 1.451
- C11:C2: 1.376
- C20-C13: 1.545
- C10:C5: 1.412
- C1-H23: 1.088
- C1-H24: 1.088
- C1-H25: 1.092
- C3-H26: 1.082
- C4-H27: 1.080
- C8-H28: 1.080
- C9-H29: 1.079
- C15-H30: 1.089
- C16-H31: 1.090
- C16-H32: 1.094
- C17-H33: 1.092
- C17-H34: 1.090
- O18-H35: 0.959
- C20-H36: 1.089
- C21-H37: 1.092
- C21-H38: 1.088
- N22-H39: 1.011
- N22-H40: 1.012

angle: value (degrees)
- C1-C2-C3: 119.9
- C1-C2-C11: 121.7
- C3-C2-C11: 118.4
- C2-C3-C4: 122.0
- C3-C4-C5: 119.4
- C4-C5-N6: 117.2
- C4-C5-C10: 119.9
- N6-C5-C10: 122.9
- C5-N6-N7: 120.0
- N6-N7-C8: 119.6
- N7-C8-C9: 124.1
- C8-C9-C10: 117.4
- C9-C10-C11: 125.2
- C9-C10-C5: 116.0

## Cc1ccc2nnccc2c1O[C@@]1(Br)[C@H](CN)S[C@H]1CCO

bond: length (Å)
- C1-C2: 1.500
- C2:C3: 1.426
- C3:C4: 1.363
- C4:C5: 1.416
- C5:N6: 1.363
- N6:N7: 1.301
- N7:C8: 1.359
- C8:C9: 1.371
- C9:C10: 1.405
- C10:C11: 1.425
- C11-O12: 1.389
- O12-C13: 1.392
- C13-Br14: 1.998
- C13-C15: 1.545
- C15-C16: 1.526
- C16-N17: 1.451
- C15-S18: 1.845
- S18-C19: 1.845
- C19-C20: 1.508
- C20-C21: 1.513
- C21-O22: 1.418
- C11:C2: 1.375
- C19-C13: 1.531
- C10:C5: 1.412
- C1-H23: 1.090
- C1-H24: 1.085
- C1-H25: 1.089
- C3-H26: 1.082
- C4-H27: 1.080
- C8-H28: 1.080
- C9-H29: 1.081
- C15-H30: 1.087
- C16-H31: 1.090
- C16-H32: 1.090
- N17-H33: 1.011
- N17-H34: 1.011
- C19-H35: 1.089
- C20-H36: 1.093
- C20-H37: 1.088
- C21-H38: 1.095
- C21-H39: 1.095
- O22-H40: 0.958

angle: value (degrees)
- C1-C2-C3: 118.0
- C1-C2-C11: 123.8
- C3-C2-C11: 118.1
- C2-C3-C4: 122.5
- C3-C4-C5: 119.2
- C4-C5-N6: 117.3
- C4-C5-C10: 119.7
- N6-C5-C10: 123.0
- C5-N6-N7: 120.0
- N6-N7-C8: 119.5
- N7-C8-C9: 124.1
- C8-C9-C10: 117.5
- C9-C10-C11: 125.0
- C9-C10-C5: 115.8

## CS(=O)(=O)C(=O)CCC(=O)O

bond: length (Å)
- C1-S2: 1.761
- S2=O3: 1.433
- S2=O4: 1.435
- S2-C5: 1.833
- C5=O6: 1.200
- C5-C7: 1.501
- C7-C8: 1.515
- C8-C9: 1.505
- C9=O10: 1.202
- C9-O11: 1.345
- C1-H12: 1.085
- C1-H13: 1.085
- C1-H14: 1.088
- C7-H15: 1.092
- C7-H16: 1.091
- C8-H17: 1.090
- C8-H18: 1.088
- O11-H19: 0.966

angle: value (degrees)
- C1-S2-O3: 109.4
- C1-S2-O4: 109.4
- C1-S2-C5: 102.7
- O3-S2-O4: 120.3
- O3-S2-C5: 107.7
- O4-S2-C5: 105.9
- S2-C5-O6: 119.5
- S2-C5-C7: 113.7
- O6-C5-C7: 126.7
- C5-C7-C8: 111.5
- C7-C8-C9: 111.5
- C8-C9-O10: 125.3
- C8-C9-O11: 111.6
- O10-C9-O11: 123.1

## C#C[C@@H]1C[C@H](C(=O)OC)[C@H](C)[C@@](N)(OC(F)(F)F)CO1

bond: length (Å)
- C1#C2: 1.205
- C2-C3: 1.470
- C3-C4: 1.532
- C4-C5: 1.527
- C5-C6: 1.517
- C6=O7: 1.205
- C6-O8: 1.342
- O8-C9: 1.432
- C5-C10: 1.548
- C10-C11: 1.527
- C10-C12: 1.534
- C12-N13: 1.417
- C12-O14: 1.485
- O14-C15: 1.326
- C15-F16: 1.324
- C15-F17: 1.344
- C15-F18: 1.347
- C12-C19: 1.533
- C19-O20: 1.405
- O20-C3: 1.419
- C1-H21: 1.062
- C3-H22: 1.090
- C4-H23: 1.089
- C4-H24: 1.089
- C5-H25: 1.093
- C9-H26: 1.084
- C9-H27: 1.087
- C9-H28: 1.087
- C10-H29: 1.091
- C11-H30: 1.086
- C11-H31: 1.091
- C11-H32: 1.089
- N13-H33: 1.010
- N13-H34: 1.010
- C19-H35: 1.088
- C19-H36: 1.092

angle: value (degrees)
- C1-C2-C3: 178.4
- C2-C3-C4: 110.1
- C2-C3-O20: 111.1
- C4-C3-O20: 114.3
- C3-C4-C5: 113.0
- C4-C5-C6: 110.0
- C4-C5-C10: 113.8
- C6-C5-C10: 108.7
- C5-C6-O7: 125.8
- C5-C6-O8: 111.2
- O7-C6-O8: 123.0
- C6-O8-C9: 114.6
- C5-C10-C11: 112.2
- C5-C10-C12: 111.9

## C#Cc1ccccc1C(=O)[C@@]12CCC[C@@H](B(O)O)[C@@H]1OCC2

bond: length (Å)
- C1#C2: 1.207
- C2-C3: 1.431
- C3:C4: 1.401
- C4:C5: 1.385
- C5:C6: 1.391
- C6:C7: 1.387
- C7:C8: 1.394
- C8-C9: 1.505
- C9=O10: 1.213
- C9-C11: 1.537
- C11-C12: 1.537
- C12-C13: 1.525
- C13-C14: 1.524
- C14-C15: 1.529
- C15-B16: 1.584
- B16-O17: 1.363
- B16-O18: 1.361
- C15-C19: 1.532
- C19-O20: 1.436
- O20-C21: 1.438
- C21-C22: 1.532
- C8:C3: 1.402
- C19-C11: 1.528
- C22-C11: 1.541
- C1-H23: 1.062
- C4-H24: 1.080
- C5-H25: 1.080
- C6-H26: 1.080
- C7-H27: 1.081
- C12-H28: 1.091
- C12-H29: 1.091
- C13-H30: 1.093
- C13-H31: 1.091
- C14-H32: 1.095
- C14-H33: 1.089
- C15-H34: 1.100
- O17-H35: 0.960
- O18-H36: 0.967
- C19-H37: 1.089
- C21-H38: 1.091
- C21-H39: 1.089
- C22-H40: 1.088
- C22-H41: 1.087

angle: value (degrees)
- C1-C2-C3: 177.8
- C2-C3-C4: 118.5
- C2-C3-C8: 122.1
- C4-C3-C8: 119.4
- C3-C4-C5: 120.6
- C4-C5-C6: 119.9
- C5-C6-C7: 119.9
- C6-C7-C8: 120.9
- C7-C8-C9: 116.3
- C7-C8-C3: 119.3
- C9-C8-C3: 124.3
- C8-C9-O10: 118.3
- C8-C9-C11: 122.4
- O10-C9-C11: 119.1

## C#Cc1ccccc1C(=O)[C@@]12CCC[C@H](B(O)O)[C@H]1OCC2

bond: length (Å)
- C1#C2: 1.207
- C2-C3: 1.431
- C3:C4: 1.399
- C4:C5: 1.387
- C5:C6: 1.390
- C6:C7: 1.389
- C7:C8: 1.393
- C8-C9: 1.506
- C9=O10: 1.212
- C9-C11: 1.533
- C11-C12: 1.527
- C12-C13: 1.536
- C13-C14: 1.533
- C14-C15: 1.540
- C15-B16: 1.583
- B16-O17: 1.366
- B16-O18: 1.360
- C15-C19: 1.514
- C19-O20: 1.422
- O20-C21: 1.433
- C21-C22: 1.536
- C8:C3: 1.405
- C19-C11: 1.531
- C22-C11: 1.541
- C1-H23: 1.062
- C4-H24: 1.080
- C5-H25: 1.080
- C6-H26: 1.081
- C7-H27: 1.081
- C12-H28: 1.094
- C12-H29: 1.089
- C13-H30: 1.094
- C13-H31: 1.091
- C14-H32: 1.089
- C14-H33: 1.095
- C15-H34: 1.097
- O17-H35: 0.960
- O18-H36: 0.966
- C19-H37: 1.102
- C21-H38: 1.089
- C21-H39: 1.089
- C22-H40: 1.089
- C22-H41: 1.091

angle: value (degrees)
- C1-C2-C3: 177.3
- C2-C3-C4: 119.0
- C2-C3-C8: 121.6
- C4-C3-C8: 119.4
- C3-C4-C5: 120.7
- C4-C5-C6: 119.9
- C5-C6-C7: 119.8
- C6-C7-C8: 120.9
- C7-C8-C9: 121.0
- C7-C8-C3: 119.3
- C9-C8-C3: 119.6
- C8-C9-O10: 118.6
- C8-C9-C11: 119.2
- O10-C9-C11: 122.1